Isomers, computed (isolated molecules, 298.15 K)

C13H10ClNOS (±3 kJ/mol)

isomer,ΔH relative to the lowest isomer listed (kJ/mol)
CC(=O)c1cccc(/C=C/c2ccsn2)c1Cl,23.3
O=C1N[C@H](c2cccs2)[C@@H]1c1ccc(Cl)cc1,0.0

C15H24N2O6S (±4 kJ/mol)

isomer,ΔH relative to the lowest isomer listed (kJ/mol)
CC(=O)[C@H](NO)OC(=O)[C@]12CSC[C@H]1[C@H]([N+](=O)[O-])C[C@H](C(C)C)C2,225.5
CC(=O)N[C@H]1CSCC[C@@H]1C(=O)OCN(CCO)[C@H]1CO[C@H]1C=O,10.7
COC(=O)Oc1c[nH]nc1CC[C@H](O)[C@@H]1CC[C@H](O)CO[C@H]1SC,0.0

C16H31N3O2 (±1.3 kJ/mol)

isomer,ΔH relative to the lowest isomer listed (kJ/mol)
CN[C@H]1CN(C)CC[C@H](CO[C@]23CCC[C@@H]2CCOC3)N1,17.6
CN[C@H]1CN(C)CC[C@H](CO[C@@]23CCC[C@H]2CCOC3)N1,8.8
CN[C@H]1CN(C)CC[C@@H](CO[C@]23CCC[C@H]2CCOC3)N1,5.4
CN[C@H]1CN(C)CC[C@H](CO[C@@]23CCC[C@@H]2CCOC3)N1,0.0

C9H6Cl2F3N3O4 (±1.3 kJ/mol)

isomer,ΔH relative to the lowest isomer listed (kJ/mol)
CO/C(=N\O)NC(=O)c1ncc(Cl)c(Cl)c1OC(F)(F)F,17.0
CO/C(=N/O)NC(=O)c1ncc(Cl)c(Cl)c1OC(F)(F)F,0.0

C15H18N4O5 (±1.4 kJ/mol)

isomer,ΔH relative to the lowest isomer listed (kJ/mol)
CC(=O)[C@H]1OCC[C@H](NC(=O)C/C=N\OC=O)Cc2ncncc21,18.7
CC(=O)[C@H]1OCC[C@@H](NC(=O)C/C=N/OC=O)Cc2ncncc21,11.4
CC(=O)[C@H]1OCC[C@@H](NC(=O)C/C=N\OC=O)Cc2ncncc21,4.0
CC(=O)[C@H]1OCC[C@H](NC(=O)C/C=N/OC=O)Cc2ncncc21,0.0

C10H6N4 (±3 kJ/mol)

isomer,ΔH relative to the lowest isomer listed (kJ/mol)
c1ccc2c(c1)nnc1cnncc12,95.9
c1cc2ccc3cncnc3c2nn1,11.8
c1cc2ccc3nncnc3c2cn1,0.0

C10H13O2P (±2 kJ/mol)

isomer,ΔH relative to the lowest isomer listed (kJ/mol)
COc1ccc(C[P@H]C(C)=O)cc1,225.7
COC(=O)[P@H]CCc1ccccc1,169.4
COC(=O)c1ccccc1P(C)C,135.2
CP(C)(=O)c1cccc([C@H]2CO2)c1,125.8
CP(C)CC(=O)Oc1ccccc1,125.6
CP(C)COC(=O)c1ccccc1,125.5
COC(=O)c1ccc(P(C)C)cc1,124.8
COC(=O)c1cccc(P(C)C)c1,124.0
CP(C)c1ccc(CC(=O)O)cc1,90.2
CP(C)c1cccc(CC(=O)O)c1,89.6
Cc1cc(P(C)C)ccc1C(=O)O,78.7
CC(=O)c1cccc(P(C)(C)=O)c1,0.0

C13H13F2N3O3 (±1.3 kJ/mol)

isomer,ΔH relative to the lowest isomer listed (kJ/mol)
C#C[C@H](c1ccccn1)[C@H]1CO[C@@]1(/C=N\O)N(O)C(F)F,24.0
C#C[C@H](c1ccccn1)[C@H]1CO[C@@]1(/C=N/O)N(O)C(F)F,12.8
C#C[C@H](c1ccccn1)[C@@H]1CO[C@]1(/C=N\O)N(O)C(F)F,8.2
C#C[C@H](c1ccccn1)[C@@H]1CO[C@]1(/C=N/O)N(O)C(F)F,0.0